## Computed weakest bonds of unstable molecules (gas phase, 298.15 K, from a machine-learned potential, ±0.4 kcal/mol)

molecule	weakest bond	bond dissociation enthalpy (kcal/mol)
O=[N+]([O-])OCCl	N-O	36.9